Enthalpies of homolysis (computed, isolated molecules, 298.15 K, from a machine-learned potential, ±1.7 kJ/mol)

**CS(=O)CS**

bond	radicals formed	enthalpy of homolysis (kJ/mol)
C-S	C[S]=O + [CH2]S	204.4
C-S	[CH3] + O=[S]CS	234.7
C-S	[CH2]S(C)=O + [SH]	316.3
S-H	CS(=O)C[S] + [H]	371.9
C-H	CS(=O)[CH]S + [H]	379.5
C-H	[CH2]S(=O)CS + [H]	428.1

**CSCS**

bond	radicals formed	enthalpy of homolysis (kJ/mol)
C-S	C[S] + [CH2]S	279.4
C-S	[CH2]SC + [SH]	280.5
C-S	[CH3] + [S]CS	310.8
S-H	CSC[S] + [H]	362.1
C-H	CS[CH]S + [H]	377.5
C-H	[CH2]SCS + [H]	395.9

**C[Si](C)(C)CS**

bond	radicals formed	enthalpy of homolysis (kJ/mol)
C-S	[CH2][Si](C)(C)C + [SH]	305.1
S-H	C[Si](C)(C)C[S] + [H]	349.3
C-Si	C[Si](C)C + [CH2]S	355.7
C-H	C[Si](C)(C)[CH]S + [H]	375.0
C-Si	[CH3] + C[Si](C)CS	386.3
C-H	[CH2][Si](C)(C)CS + [H]	423.1

**FC(F)(F)OCS**

bond	radicals formed	enthalpy of homolysis (kJ/mol)
C-S	[CH2]OC(F)(F)F + [SH]	307.3
S-H	FC(F)(F)OC[S] + [H]	366.2
C-O	[O]C(F)(F)F + [CH2]S	378.0
C-H	FC(F)(F)O[CH]S + [H]	401.1
C-O	F[C](F)F + [O]CS	426.6
C-F	[F] + F[C](F)OCS	532.4

**FCCS**

bond	radicals formed	enthalpy of homolysis (kJ/mol)
C-S	[CH2]CF + [SH]	315.5
C-C	[CH2]F + [CH2]S	358.7
S-H	FCC[S] + [H]	365.7
C-H	FC[CH]S + [H]	393.9
C-H	F[CH]CS + [H]	412.5
C-F	[F] + [CH2]CS	468.5

**Fc1ccc(CS)cc1**

bond	radicals formed	enthalpy of homolysis (kJ/mol)
C-S	[CH2]c1ccc(F)cc1 + [SH]	260.8
C-H	Fc1ccc([CH]S)cc1 + [H]	352.4
S-H	Fc1ccc(C[S])cc1 + [H]	366.5
C-C	Fc1cc[c]cc1 + [CH2]S	405.8
C-H	Fc1c[c]c(CS)cc1 + [H]	473.2
C-H	Fc1[c]cc(CS)cc1 + [H]	481.8
C-F	[F] + SCc1cc[c]cc1	529.6

**OB(O)CS**

bond	radicals formed	enthalpy of homolysis (kJ/mol)
C-S	[CH2]B(O)O + [SH]	301.0
S-H	OB(O)C[S] + [H]	361.4
C-H	OB(O)[CH]S + [H]	362.7
C-B	O[B]O + [CH2]S	414.1
O-H	[O]B(O)CS + [H]	479.9
B-O	[OH] + O[B]CS	624.7

**SCC1CCC1**

bond	radicals formed	enthalpy of homolysis (kJ/mol)
C-S	[SH] + [CH2]C1CCC1	311.6
C-C	[CH2]S + [CH]1CCC1	355.3
S-H	[S]CC1CCC1 + [H]	365.2
C-H	S[CH]C1CCC1 + [H]	391.8
C-H	SC[C]1CCC1 + [H]	407.1
C-H	SCC1C[CH]C1 + [H]	418.9
C-H	SCC1[CH]CC1 + [H]	420.6